Bond strengths (calculated, gas phase, 298.15 K, some bonds left out, machine-learned potential, ±0.5 kcal/mol)

**OCCC1NCCCC(OC(O)c2cccc3cccnc23)N1**

bond	radicals formed	bond dissociation enthalpy (kcal/mol)
C-O	[O]C1CCCNC(CCO)N1 + O[CH]c1cccc2cccnc12	69.1
C-H	OCCC1NCCCC(O[C](O)c2cccc3cccnc23)N1 + hydrogen atom, [H]	76.2
C-O	OCCC1N[CH]CCCN1 + [O]C(O)c1cccc2cccnc12	84.4
C-O	OCCC1NCCCC(O[CH]c2cccc3cccnc23)N1 + hydroxyl radical, [OH]	89.0
C-C	[CH2]O + [CH2]C1NCCCC(OC(O)c2cccc3cccnc23)N1	89.0
C-C	[CH2]CO + OC(OC1CCCN[CH]N1)c1cccc2cccnc12	89.3
C-H	O[CH]CC1NCCCC(OC(O)c2cccc3cccnc23)N1 + hydrogen atom, [H]	92.7
C-H	OCCC1NCCC[C](OC(O)c2cccc3cccnc23)N1 + hydrogen atom, [H]	93.4
C-H	OCC[C]1NCCCC(OC(O)c2cccc3cccnc23)N1 + hydrogen atom, [H]	93.5
C-H	OCCC1N[CH]CCC(OC(O)c2cccc3cccnc23)N1 + hydrogen atom, [H]	95.1
C-O	hydroxyl radical, [OH] + [CH2]CC1NCCCC(OC(O)c2cccc3cccnc23)N1	95.3
N-H	OCCC1[N]CCCC(OC(O)c2cccc3cccnc23)N1 + hydrogen atom, [H]	95.3
C-H	OCCC1NCC[CH]C(OC(O)c2cccc3cccnc23)N1 + hydrogen atom, [H]	97.5
C-H	OCCC1NC[CH]CC(OC(O)c2cccc3cccnc23)N1 + hydrogen atom, [H]	98.2
N-H	OCCC1[N]C(OC(O)c2cccc3cccnc23)CCCN1 + hydrogen atom, [H]	99.2
C-H	OC[CH]C1NCCCC(OC(O)c2cccc3cccnc23)N1 + hydrogen atom, [H]	100.1
O-H	[O]CCC1NCCCC(OC(O)c2cccc3cccnc23)N1 + hydrogen atom, [H]	104.5
C-C	O[CH]OC1CCCNC(CCO)N1 + [c]1cccc2cccnc12	106.6
C-H	OCCC1NCCCC(OC(O)c2cccc3cc[c]nc23)N1 + hydrogen atom, [H]	106.9
O-H	[O]C(OC1CCCNC(CCO)N1)c1cccc2cccnc12 + hydrogen atom, [H]	109.4
C-H	OCCC1NCCCC(OC(O)c2cccc3[c]ccnc23)N1 + hydrogen atom, [H]	112.4
C-H	OCCC1NCCCC(OC(O)c2[c]ccc3cccnc23)N1 + hydrogen atom, [H]	112.9
C-H	OCCC1NCCCC(OC(O)c2c[c]cc3cccnc23)N1 + hydrogen atom, [H]	113.1
C-H	OCCC1NCCCC(OC(O)c2cc[c]c3cccnc23)N1 + hydrogen atom, [H]	113.2
C-H	OCCC1NCCCC(OC(O)c2cccc3c[c]cnc23)N1 + hydrogen atom, [H]	113.8

**CC(O)(S)C#N**

bond	radicals formed	bond dissociation enthalpy (kcal/mol)
C-S	C[C](O)C#N + sulfanyl radical, [SH]	59.3
C-C	methyl radical, [CH3] + N#C[C](O)S	77.8
C-O	C[C](S)C#N + hydroxyl radical, [OH]	79.9
S-H	CC(O)([S])C#N + hydrogen atom, [H]	88.8
O-H	CC([O])(S)C#N + hydrogen atom, [H]	104.2
C-H	[CH2]C(O)(S)C#N + hydrogen atom, [H]	104.5
C-C	C[C](O)S + [C]#N	106.9

**NC1C(=O)NC1Cc1ccccc1**

bond	radicals formed	bond dissociation enthalpy (kcal/mol)
C-C	NC1[CH]NC1=O + benzyl radical, [CH2]c1ccccc1	78.3
C-N	amino radical, [NH2] + O=C1[CH]C(Cc2ccccc2)N1	87.9
C-H	N[C]1C(=O)NC1Cc1ccccc1 + hydrogen atom, [H]	88.1
C-H	NC1C(=O)NC1[CH]c1ccccc1 + hydrogen atom, [H]	88.3
C-H	NC1[C](Cc2ccccc2)NC1=O + hydrogen atom, [H]	97.2
N-H	[NH]C1C(=O)NC1Cc1ccccc1 + hydrogen atom, [H]	99.1
C-C	[CH2]C1NC(=O)C1N + phenyl radical, [c]1ccccc1	102.9
C-H	NC1C(=O)NC1Cc1c[c]ccc1 + hydrogen atom, [H]	112.6
C-H	NC1C(=O)NC1Cc1[c]cccc1 + hydrogen atom, [H]	112.8
C-H	NC1C(=O)NC1Cc1cc[c]cc1 + hydrogen atom, [H]	113.0

**CCc1cnnc(C)n1**

bond	radicals formed	bond dissociation enthalpy (kcal/mol)
C-C	methyl radical, [CH3] + [CH2]c1cnnc(C)n1	79.7
C-H	C[CH]c1cnnc(C)n1 + hydrogen atom, [H]	87.3
C-H	[CH2]c1nncc(CC)n1 + hydrogen atom, [H]	92.9
C-C	ethyl radical, [CH2]C + Cc1n[c]cnn1	97.6
C-H	[CH2]Cc1cnnc(C)n1 + hydrogen atom, [H]	102.2
C-C	CCc1cnn[c]n1 + methyl radical, [CH3]	104.0
C-H	CCc1[c]nnc(C)n1 + hydrogen atom, [H]	108.3

**c1nncc2oncc12**

bond	radicals formed	bond dissociation enthalpy (kcal/mol)
C-H	[c]1nncc2oncc12 + hydrogen atom, [H]	108.8
C-H	[c]1nncc2cnoc12 + hydrogen atom, [H]	109.4
C-H	[c]1noc2cnncc12 + hydrogen atom, [H]	117.6

**C=NOC(=O)COC(F)(F)F**

bond	radicals formed	bond dissociation enthalpy (kcal/mol)
N-O	C=[N] + [O]C(=O)COC(F)(F)F	51.8
C-O	C=N[O] + O=[C]COC(F)(F)F	71.9
C-C	C=NO[C]=O + [CH2]OC(F)(F)F	87.2
C-O	[CH2]C(=O)ON=C + [O]C(F)(F)F	90.1
C-H	C=NOC(=O)[CH]OC(F)(F)F + hydrogen atom, [H]	92.8
C-O	C=NOC(=O)C[O] + F[C](F)F	104.2
C-H	[CH]=NOC(=O)COC(F)(F)F + hydrogen atom, [H]	105.7
C-F	C=NOC(=O)CO[C](F)F + fluorine atom, [F]	127.5

**O=C(O)CC(O)=CC(=O)CC(F)(F)F**

bond	radicals formed	bond dissociation enthalpy (kcal/mol)
C-C	O=[C]O + [CH2]C(O)=CC(=O)CC(F)(F)F	78.9
C-H	O=C(O)[CH]C(O)=CC(=O)CC(F)(F)F + hydrogen atom, [H]	86.2
C-C	O=[C]C=C(O)CC(=O)O + [CH2]C(F)(F)F	88.2
C-C	[CH2]C(=O)C=C(O)CC(=O)O + F[C](F)F	91.8
O-H	[O]C(=CC(=O)CC(F)(F)F)CC(=O)O + hydrogen atom, [H]	93.7
C-H	O=C([CH]C(F)(F)F)C=C(O)CC(=O)O + hydrogen atom, [H]	98.8
C-O	O=[C]CC(O)=CC(=O)CC(F)(F)F + hydroxyl radical, [OH]	109.0
C-C	[CH]=C(O)CC(=O)O + O=[C]CC(F)(F)F	109.4
O-H	[O]C(=O)CC(O)=CC(=O)CC(F)(F)F + hydrogen atom, [H]	110.4
C-H	O=C(O)CC(O)=[C]C(=O)CC(F)(F)F + hydrogen atom, [H]	117.1
C-O	O=C(O)C[C]=CC(=O)CC(F)(F)F + hydroxyl radical, [OH]	119.8
C-F	O=C(O)CC(O)=CC(=O)C[C](F)F + fluorine atom, [F]	126.8

**CP(C)C(Cl)CN**

bond	radicals formed	bond dissociation enthalpy (kcal/mol)
C-P	C[P]C + NC[CH]Cl	71.1
C-P	methyl radical, [CH3] + C[P]C(Cl)CN	75.1
C-C	CP(C)[CH]Cl + [CH2]N	78.4
C-Cl	CP(C)[CH]CN + chlorine atom, [Cl]	81.6
C-N	[CH2]C(Cl)P(C)C + amino radical, [NH2]	86.3
C-H	CP(C)C(Cl)[CH]N + hydrogen atom, [H]	89.2
C-H	CP(C)[C](Cl)CN + hydrogen atom, [H]	93.7
C-H	[CH2]P(C)C(Cl)CN + hydrogen atom, [H]	98.5
N-H	CP(C)C(Cl)C[NH] + hydrogen atom, [H]	101.2